Calculated electron affinities of radicals (gas phase, 298.15 K, ±0.03 eV):

| radical | anion | electron affinity (eV) |
| --- | --- | --- |
| [CH2]S(=O)(=O)c1cccc(CCN(C)C)c1 | [CH2-]S(=O)(=O)c1cccc(CCN(C)C)c1 | 2.359 |
| CN(C)CCc1cccc([S])c1 | CN(C)CCc1cccc([S-])c1 | 2.376 |
| CN(C)c1cccc(C[CH]C(=O)O)c1 | CN(C)c1cccc(C[CH-]C(=O)O)c1 | 1.898 |
| CN(C)c1cccc(CCC([O])=O)c1 | CN(C)c1cccc(CCC(=O)[O-])c1 | 3.526 |